## Bonds broken and formed, computed (gas phase, 298.15 K, bond dissociation enthalpies in kcal/mol, machine-learned potential, ±0.5 kcal/mol)

C=CCCOCOC + CCl -> CCOCOC + C=CCCl: ΔH -1.0 kcal/mol
  broken: C-C in C=CCCOCOC 72.8, C-Cl in CCl 83.6
  formed: C-C in CCOCOC 88.0, C-Cl in C=CCCl 69.4

CC(C)(C)c1cccc(C=CCN)c1 + CCl -> Cc1cccc(C=CCN)c1 + CC(C)(C)Cl: ΔH -6.6 kcal/mol
  broken: C-C in CC(C)(C)c1cccc(C=CCN)c1 98.3, C-Cl in CCl 83.6
  formed: C-C in Cc1cccc(C=CCN)c1 103.1, C-Cl in CC(C)(C)Cl 85.4

CC(=O)ON1CCN(S)CC1 + O -> CC(=O)O + ON1CCN(S)CC1: ΔH -0.9 kcal/mol
  broken: C-O in CC(=O)ON1CCN(S)CC1 65.3, O-H in O 118.6
  formed: C-O in CC(=O)O 109.3, O-H in ON1CCN(S)CC1 75.5

O=C(NCCl)OCC1CC1 + [H][H] -> OCC1CC1 + O=CNCCl: ΔH 6.2 kcal/mol
  broken: O-C in O=C(NCCl)OCC1CC1 101.3, H-H in [H][H] 104.1
  formed: O-H in OCC1CC1 105.0, C-H in O=CNCCl 94.2

CC(=C=O)C1CO1 + N -> CC(N)=C=O + C1CO1: ΔH 16.7 kcal/mol
  broken: C-C in CC(=C=O)C1CO1 95.7, N-H in N 107.2
  formed: C-N in CC(N)=C=O 82.3, C-H in C1CO1 103.9

COc1ccc(CC#CS(C)=O)cc1 + ClCl -> Cl + COc1ccc(CC#CS(C)=O)c(Cl)c1: ΔH -29.8 kcal/mol
  broken: H-C in COc1ccc(CC#CS(C)=O)cc1 112.7, Cl-Cl in ClCl 57.8
  formed: H-Cl in Cl 103.0, C-Cl in COc1ccc(CC#CS(C)=O)c(Cl)c1 97.3